Geometry, calculated (gas phase, Å, at the energy minimum)

30
C11H14O4S
O -0.657 -2.598 1.664
O 3.398 2.887 0.169
C -1.114 -1.328 -0.261
H -0.241 -3.639 3.335
H 1.506 0.129 -0.878
S 2.282 2.004 0.350
H -0.377 2.135 1.585
H -0.471 -0.217 1.460
H -1.360 2.084 -2.038
C 2.369 0.787 -0.928
H 2.436 1.288 -1.890
H -1.544 -4.348 2.339
H 0.797 3.147 -1.065
C -1.507 -1.270 -1.596
C -0.877 1.077 -0.203
C 0.812 2.959 0.009
H 0.142 -4.507 1.822
C -0.486 2.338 0.520
C -1.040 -2.669 0.383
C -0.799 -0.159 0.432
H -1.272 3.086 0.405
H 3.285 0.235 -0.728
H 1.021 3.904 0.513
C -1.594 -0.038 -2.232
O 2.091 1.329 1.602
H -1.742 -2.190 -2.112
C -0.572 -3.863 2.328
H -1.906 0.017 -3.265
C -1.285 1.126 -1.537
O -1.294 -3.705 -0.181

Structure: COC(=O)c1cccc(CCS(C)(=O)=O)c1

34
C16H16O2
C 1.048 2.646 -0.959
C 2.020 0.467 0.447
H 2.345 3.831 0.274
C 1.078 0.282 -0.563
H 1.992 -3.832 1.207
H 2.303 -2.841 2.661
C -2.612 -1.015 -1.084
H -1.642 1.468 0.993
C -2.814 -2.025 -0.151
C -0.493 1.186 -2.310
H -0.375 1.931 -3.099
C -2.177 -0.517 1.610
C 0.580 1.371 -1.275
H -2.786 -1.211 -2.135
O 2.038 -1.850 0.858
C -2.191 0.254 -0.686
C 2.478 1.746 0.755
C 2.558 -0.672 1.236
H -2.636 1.253 -2.520
C -1.978 0.491 0.672
H -2.009 2.304 -1.257
C -1.907 1.317 -1.711
H 3.592 -3.081 1.472
H -2.004 -0.317 2.658
H 0.669 3.500 -1.507
C 1.991 2.836 0.046
H -3.146 -3.001 -0.476
O 3.369 -0.563 2.123
H -0.395 0.202 -2.772
C 2.518 -2.971 1.604
H -2.752 -2.562 1.929
C -2.595 -1.778 1.201
H 3.210 1.864 1.541
H 0.723 -0.715 -0.783

Structure: COC(=O)c1cccc(CCc2ccccc2)c1

32
C15H16O
C -0.944 0.277 4.574
H -0.650 2.083 5.699
H 1.416 -1.603 -2.835
C 1.660 -0.544 -2.681
H 3.468 -1.857 -4.031
C 0.388 0.283 -2.633
C -1.420 -1.216 -1.723
C -0.718 2.456 3.585
H 2.198 -0.465 -1.728
H -0.842 2.534 1.446
C -0.856 1.897 2.320
C -1.085 -0.281 3.309
C -1.180 -0.080 0.820
C -0.401 0.376 -0.247
C -2.085 -1.119 0.591
H 0.319 1.167 -0.076
H -2.714 -1.467 1.399
H -0.969 -0.360 5.446
H -2.915 -2.477 -0.843
C -0.760 1.648 4.716
H 4.226 -0.382 -4.672
H -1.518 -1.655 -2.708
H -0.582 3.524 3.687
H -1.204 -1.350 3.203
C -1.041 0.521 2.165
O 2.463 -0.069 -3.737
H 0.659 1.330 -2.495
H 4.258 -0.711 -2.925
H -0.119 0.198 -3.594
C -0.510 -0.180 -1.519
C 3.664 -0.797 -3.840
C -2.204 -1.681 -0.673

Structure: COCCc1cccc(-c2ccccc2)c1